Computed conformers of NCO/N=C(/C=N/[C@]12CCC[C@@H]1CCCO2)[C@H]1COCSC1 (isolated molecules, atoms numbered as in the SMILES, hydrogens last, ±0.4 kJ/mol)

| conformer | shape | ΔE (kJ/mol) |
| --- | --- | --- |
| 1 | H23-N1-C2-O3 61°; N1-C2-O3-N4 -176°; C2-O3-N4-C5 -178°; N4-C5-C6-N7 -180°; C6-N7-C8-C9 -119° | 0.00 |
| 2 | H23-N1-C2-O3 64°; N1-C2-O3-N4 -70°; C2-O3-N4-C5 178°; N4-C5-C6-N7 176°; C6-N7-C8-C9 -100° | 2.50 |
| 3 | H23-N1-C2-O3 63°; N1-C2-O3-N4 -70°; C2-O3-N4-C5 177°; N4-C5-C6-N7 176°; C6-N7-C8-C9 -100° | 2.69 |
| 4 | H23-N1-C2-O3 63°; N1-C2-O3-N4 -71°; C2-O3-N4-C5 -178°; N4-C5-C6-N7 175°; C6-N7-C8-C9 -97°; N7 on C8 axial; C9 on C8 equatorial; C11 on C12 equatorial; C5 on C17 axial | 2.85 |
| 5 | H23-N1-C2-O3 61°; N1-C2-O3-N4 179°; C2-O3-N4-C5 -180°; N4-C5-C6-N7 179°; C6-N7-C8-C9 -100° | 7.65 |